## Bond dissociation enthalpies, calculated (isolated molecules, 298.15 K, ±0.02 eV)

### O=CCC=CC1CCC1

| bond | radicals formed | bond dissociation enthalpy (eV) |
| --- | --- | --- |
| C-C | [CH]=O + [CH2]C=CC1CCC1 | 2.952 |
| C-H | O=C[CH]C=CC1CCC1 + [H] | 3.409 |
| C-H | O=CCC=C[C]1CCC1 + [H] | 3.673 |
| C-H | O=[C]CC=CC1CCC1 + [H] | 3.855 |
| C-C | [CH2]C=O + [CH]=CC1CCC1 | 4.067 |
| C-H | O=CCC=CC1C[CH]C1 + [H] | 4.351 |
| C-H | O=CCC=CC1[CH]CC1 + [H] | 4.364 |
| C-C | [CH]=CCC=O + [CH]1CCC1 | 4.443 |
| C-H | O=CCC=[C]C1CCC1 + [H] | 4.702 |
| C-H | O=CC[C]=CC1CCC1 + [H] | 4.746 |

### O=CCC=COS(=O)(=O)O

| bond | radicals formed | bond dissociation enthalpy (eV) |
| --- | --- | --- |
| O-S | [O]C=CCC=O + O=[S](=O)O | 2.672 |
| C-C | [CH]=O + [CH2]C=COS(=O)(=O)O | 3.165 |
| C-H | O=C[CH]C=COS(=O)(=O)O + [H] | 3.617 |
| C-H | O=[C]CC=COS(=O)(=O)O + [H] | 3.975 |
| O-S | O=CCC=CO[S](=O)=O + [OH] | 4.213 |
| C-C | [CH2]C=O + [CH]=COS(=O)(=O)O | 4.418 |
| C-O | [CH]=CCC=O + [O]S(=O)(=O)O | 4.580 |
| C-H | O=CC[C]=COS(=O)(=O)O + [H] | 4.893 |
| C-H | O=CCC=[C]OS(=O)(=O)O + [H] | 4.913 |
| O-H | [O]S(=O)(=O)OC=CCC=O + [H] | 4.963 |

### O=CCC=Cc1ccc(C(F)(F)F)cc1

| bond | radicals formed | bond dissociation enthalpy (eV) |
| --- | --- | --- |
| C-C | [CH]=O + [CH2]C=Cc1ccc(C(F)(F)F)cc1 | 2.771 |
| C-H | O=C[CH]C=Cc1ccc(C(F)(F)F)cc1 + [H] | 3.309 |
| C-H | O=[C]CC=Cc1ccc(C(F)(F)F)cc1 + [H] | 3.867 |
| C-C | [CH2]C=O + [CH]=Cc1ccc(C(F)(F)F)cc1 | 4.061 |
| C-H | O=CCC=[C]c1ccc(C(F)(F)F)cc1 + [H] | 4.547 |
| C-H | O=CC[C]=Cc1ccc(C(F)(F)F)cc1 + [H] | 4.724 |
| C-C | O=CCC=Cc1cc[c]cc1 + F[C](F)F | 4.810 |
| C-H | O=CCC=Cc1[c]cc(C(F)(F)F)cc1 + [H] | 4.906 |
| C-H | O=CCC=Cc1c[c]c(C(F)(F)F)cc1 + [H] | 4.949 |
| C-C | [CH]=CCC=O + FC(F)(F)c1cc[c]cc1 | 5.078 |
| C-F | O=CCC=Cc1ccc([C](F)F)cc1 + [F] | 5.110 |